## Proton affinities (computed, gas phase, 298.15 K, machine-learned potential, ±1.8 kJ/mol)

### NCn1nnnc1Cl

ion formed        atom  proton affinity (kJ/mol)
NCn1nn[nH+]c1Cl   N     864
NCn1n[nH+]nc1Cl   N     863
NCn1[nH+]nnc1Cl   N     821
[NH3+]Cn1nnnc1Cl  N     817

### C=C(C(C)C)C1CO1

ion formed           atom  proton affinity (kJ/mol)
C=C(C(C)C)C1C[OH+]1  O     816

### CC(=O)N=CS

ion formed      atom  proton affinity (kJ/mol)
CC(=O)[NH+]=CS  N     896
CC(=[OH+])N=CS  O     851

### CC(C)(C)CN

ion formed       atom  proton affinity (kJ/mol)
CC(C)(C)C[NH3+]  N     927